# Conformers, calculated (isolated molecules, atoms numbered as in the SMILES, hydrogens last, ±0.004 eV)

## CO[C@@H]1Cc2nc(P(C)C)nnc2[C@@](SC)(S(N)(=O)=O)S1

conformer  shape                                                                                                                                    energy above the lowest (eV)
1          C1-O2-C3-C4 -162°; N6-C7-P8-C9 -42°; C13-C14-S15-C16 -162°; C13-C14-S17-N18 -64°; C14-S17-N18-H37 -64°                                   0.000
2          C1-O2-C3-C4 -163°; N6-C7-P8-C9 150°; C13-C14-S15-C16 -45°; C13-C14-S17-N18 -66°; C14-S17-N18-H37 -75°; hydrogen bond N18-H···N12 2.23 Å  0.069
3          C1-O2-C3-C4 -163°; N6-C7-P8-C9 -43°; C13-C14-S15-C16 -44°; C13-C14-S17-N18 -64°; C14-S17-N18-H37 52°; hydrogen bond N18-H···N12 2.27 Å   0.077
4          C1-O2-C3-C4 -162°; N6-C7-P8-C9 64°; C13-C14-S15-C16 -162°; C13-C14-S17-N18 -66°; C14-S17-N18-H37 -66°                                    0.099
5          C1-O2-C3-C4 -162°; N6-C7-P8-C9 45°; C13-C14-S15-C16 61°; C13-C14-S17-N18 177°; C14-S17-N18-H37 67°                                       0.166

## CO[C@@H]1Cc2nc(P(C)C)nnc2[C@](SC)(S(N)(=O)=O)S1

conformer  shape                                                                                                                                    energy above the lowest (eV)
1          C1-O2-C3-C4 -177°; N6-C7-P8-C9 -49°; C13-C14-S15-C16 164°; C13-C14-S17-N18 66°; C14-S17-N18-H37 70°; hydrogen bond N18-H···N12 2.14 Å    0.000
2          C1-O2-C3-C4 -165°; N6-C7-P8-C9 -149°; C13-C14-S15-C16 167°; C13-C14-S17-N18 72°; C14-S17-N18-H37 -56°; hydrogen bond N18-H···N12 2.19 Å  0.073
3          C1-O2-C3-C4 -166°; N6-C7-P8-C9 147°; C13-C14-S15-C16 166°; C13-C14-S17-N18 71°; C14-S17-N18-H37 68°; hydrogen bond N18-H···N12 2.19 Å    0.090
4          C1-O2-C3-C4 -179°; N6-C7-P8-C9 51°; C13-C14-S15-C16 -42°; C13-C14-S17-N18 68°; C14-S17-N18-H37 77°; hydrogen bond N18-H···N12 2.21 Å     0.151
5          C1-O2-C3-C4 -179°; N6-C7-P8-C9 -155°; C13-C14-S15-C16 168°; C13-C14-S17-N18 69°; C14-S17-N18-H37 -81°                                    0.159

## C=C[C@@H]1C[C@@H]([N+](=O)[O-])CO1

conformer  shape                                 energy above the lowest (eV)
1          C1-C2-C3-C4 -116°; C4-C5-N6-O7 -141°  0.000
2          C1-C2-C3-C4 121°; C4-C5-N6-O7 -174°   0.028
3          C1-C2-C3-C4 114°; C4-C5-N6-O7 -128°   0.077
4          C1-C2-C3-C4 -9°; C4-C5-N6-O7 55°      0.083

## CC(=O)NCC(=O)/C=C/CC=O

conformer  shape                                                                                         energy above the lowest (eV)
1          C1-C2-N4-C5 179°; C2-N4-C5-C6 -173°; N4-C5-C6-O7 0°; C5-C6-C8-C9 1°; C8-C9-C10-C11 -126°      0.000
2          C1-C2-N4-C5 179°; C2-N4-C5-C6 180°; N4-C5-C6-O7 0°; C5-C6-C8-C9 178°; C8-C9-C10-C11 128°      0.018
3          C1-C2-N4-C5 179°; C2-N4-C5-C6 -179°; N4-C5-C6-O7 -1°; C5-C6-C8-C9 -177°; C8-C9-C10-C11 -119°  0.032
4          C1-C2-N4-C5 -177°; C2-N4-C5-C6 174°; N4-C5-C6-O7 1°; C5-C6-C8-C9 178°; C8-C9-C10-C11 104°     0.038
5          C1-C2-N4-C5 -179°; C2-N4-C5-C6 179°; N4-C5-C6-O7 1°; C5-C6-C8-C9 0°; C8-C9-C10-C11 17°        0.062

## CC(=O)NCC(=O)/C=C\CC=O

conformer  shape                                                                                        energy above the lowest (eV)
1          C1-C2-N4-C5 178°; C2-N4-C5-C6 -175°; N4-C5-C6-O7 1°; C5-C6-C8-C9 -177°; C8-C9-C10-C11 178°   0.000
2          C1-C2-N4-C5 -177°; C2-N4-C5-C6 174°; N4-C5-C6-O7 0°; C5-C6-C8-C9 164°; C8-C9-C10-C11 85°     0.035
3          C1-C2-N4-C5 -179°; C2-N4-C5-C6 -176°; N4-C5-C6-O7 0°; C5-C6-C8-C9 -177°; C8-C9-C10-C11 -74°  0.038
4          C1-C2-N4-C5 -176°; C2-N4-C5-C6 176°; N4-C5-C6-O7 0°; C5-C6-C8-C9 177°; C8-C9-C10-C11 -71°    0.039
5          C1-C2-N4-C5 -169°; C2-N4-C5-C6 96°; N4-C5-C6-O7 135°; C5-C6-C8-C9 138°; C8-C9-C10-C11 -60°   0.050

## CS(=O)(=O)c1ccncc1C(N)=O

conformer  shape                                                                                         energy above the lowest (eV)
1          C1-S2-C5-C6 105°; C9-C10-C11-N12 64°; C10-C11-N12-H20 23°                                     0.000
2          C1-S2-C5-C6 122°; C9-C10-C11-N12 137°; C10-C11-N12-H20 9°; hydrogen bond N12-H···O3 1.95 Å    0.014
3          C1-S2-C5-C6 -8°; C9-C10-C11-N12 -134°; C10-C11-N12-H20 -15°; hydrogen bond N12-H···O3 2.04 Å  0.168